**Conformers, computed (gas phase, atoms numbered as in the SMILES, hydrogens last, from a machine-learned potential, ±0.004 eV)**

C[Si](C)(C)[C@@H]1CCC=C[C@H]1S

conformer: shape | relative energy (eV)
1: C1-Si2-C5-C6 -40°; C9-C10-S11-H29 50° | 0.000
2: C1-Si2-C5-C6 -159°; C9-C10-S11-H29 -42° | 0.035
3: C1-Si2-C5-C6 62°; C9-C10-S11-H29 55° | 0.039
4: C1-Si2-C5-C6 -172°; C9-C10-S11-H29 -168° | 0.088

C[Si](C)(C)[C@@H]1CCC=C[C@H]1S(C)(=O)=O

1: C1-Si2-C5-C6 -159°; C9-C10-S11-C12 65° | 0.000
2: C1-Si2-C5-C6 -41°; C9-C10-S11-C12 -54° | 0.015
3: C1-Si2-C5-C6 -159°; C9-C10-S11-C12 -165° | 0.022
4: C1-Si2-C5-C6 102°; C9-C10-S11-C12 62° | 0.037
5: C1-Si2-C5-C6 -59°; C9-C10-S11-C12 58° | 0.076